## Computed isomers of C8H14O (gas phase, 298.15 K, from a machine-learned potential, ±0.018 eV)

isomer: relative enthalpy (eV)
COC[C@@H]1C[C@H]1C1CC1: 2.431
C=CC[C@@H]1C[C@H]1COC: 2.140
C=C[C@@H]1CCC[C@H]1OC: 1.196
C=C[C@@H]1CC[C@@H](OC)C1: 1.177
O[C@@H]1CCC[C@H]1C1CC1: 1.012
C=C[C@@H]1CCC[C@H]1CO: 0.797
C=C[C@H]1CC[C@@H](O)CC1: 0.512
C=C[C@@H]1CCC[C@H](O)C1: 0.497
CC[C@@H]1CCC[C@H]1C=O: 0.259
CC[C@@H]1CC[C@H](C=O)C1: 0.251
C[C@H]1CC[C@H](C=O)CC1: 0.000
C[C@@H]1CCC[C@H](C=O)C1: 0.000